## Computed reaction enthalpies from bond strengths (gas phase, 298.15 K, bond dissociation enthalpies in kJ/mol, from a machine-learned potential, ±2 kJ/mol)

NC1CCNC1 + water (O) → ONC1CCNC1 + hydrogen ([H][H]): ΔH 208.4 kJ/mol
  broken: N-H in NC1CCNC1 414.9, O-H in water (O) 496.4
  formed: N-O in ONC1CCNC1 267.5, H-H in hydrogen ([H][H]) 435.4

CSCOC(=O)NCN + hydrogen fluoride (F) → NCNC(=O)OCF + methanethiol (CS): ΔH 23.9 kJ/mol
  broken: C-S in CSCOC(=O)NCN 297.7, F-H in hydrogen fluoride (F) 570.3
  formed: C-F in NCNC(=O)OCF 483.8, S-H in methanethiol (CS) 360.3

N#CCC(O)CC#N + chloromethane (CCl) → methane (C) + N#CCC(O)C(Cl)C#N: ΔH 5.0 kJ/mol
  broken: H-C in N#CCC(O)CC#N 401.5, C-Cl in chloromethane (CCl) 349.7
  formed: H-C in methane (C) 438.0, C-Cl in N#CCC(O)C(Cl)C#N 308.2

O=C=CCCCl + bromine (BrBr) → O=C=CCC(Cl)Br + hydrogen bromide (Br): ΔH -37.8 kJ/mol
  broken: C-H in O=C=CCCCl 410.7, Br-Br in bromine (BrBr) 192.5
  formed: C-Br in O=C=CCC(Cl)Br 276.3, H-Br in hydrogen bromide (Br) 364.7